Bond dissociation enthalpies (computed, gas phase, 298.15 K, machine-learned potential, ±2 kJ/mol)

N#Cc1cnccc1CO:

bond: radicals formed; bond dissociation enthalpy (kJ/mol)
C-C: [C]#N + OCc1[c]cncc1; 560.1
C-C: N#Cc1[c]ccnc1 + [CH2]O; 425.9
C-O: [CH2]c1ccncc1C#N + [OH] (hydroxyl radical); 342.3
C-H: N#Cc1[c]nccc1CO + [H] (hydrogen atom); 454.5
C-H: N#Cc1cn[c]cc1CO + [H] (hydrogen atom); 451.9
C-H: N#Cc1cnc[c]c1CO + [H] (hydrogen atom); 481.9
C-H: N#Cc1cnccc1[CH]O + [H] (hydrogen atom); 340.9
O-H: N#Cc1cnccc1C[O] + [H] (hydrogen atom); 442.2

O=C=CCC=O:

C-C: [CH]=C=O + [CH2]C=O; 353.2
C-C: [CH2]C=C=O + [CH]=O (formyl radical); 298.8
C-H: O=C=[C]CC=O + [H] (hydrogen atom); 425.9
C-H: O=C=C[CH]C=O + [H] (hydrogen atom); 325.0
C-H: O=[C]CC=C=O + [H] (hydrogen atom); 373.4

CC(=O)Oc1cc(CO)on1:

C-C: [CH3] (methyl radical) + O=[C]Oc1cc(CO)on1; 398.3
C-O: C[C]=O (acetyl radical) + [O]c1cc(CO)on1; 328.9
C-O: CC([O])=O + OCc1c[c]no1; 429.5
C-C: CC(=O)Oc1c[c]on1 + [CH2]O; 446.1
C-O: [CH2]c1cc(OC(C)=O)no1 + [OH] (hydroxyl radical); 333.7
C-H: [CH2]C(=O)Oc1cc(CO)on1 + [H] (hydrogen atom); 412.1
C-H: CC(=O)Oc1[c]c(CO)on1 + [H] (hydrogen atom); 509.6
C-H: CC(=O)Oc1cc([CH]O)on1 + [H] (hydrogen atom); 351.4
O-H: CC(=O)Oc1cc(C[O])on1 + [H] (hydrogen atom); 444.2

O=C1C=CC=CC1F:

C-F: O=C1[CH]C=CC=C1 + [F] (fluorine atom); 319.7
C-H: O=C1[C]=CC=CC1F + [H] (hydrogen atom); 476.5
C-H: O=C1C=[C]C=CC1F + [H] (hydrogen atom); 462.7
C-H: O=C1C=C[C]=CC1F + [H] (hydrogen atom); 471.3
C-H: O=C1C=CC=[C]C1F + [H] (hydrogen atom); 469.4
C-H: O=C1C=CC=C[C]1F + [H] (hydrogen atom); 269.7

CC(=O)Nc1cnc(C2CC2)cn1:

C-C: [CH3] (methyl radical) + O=[C]Nc1cnc(C2CC2)cn1; 372.2
C-N: C[C]=O (acetyl radical) + [NH]c1cnc(C2CC2)cn1; 353.3
C-N: CC([NH])=O + [c]1cnc(C2CC2)cn1; 460.7
C-C: CC(=O)Nc1cn[c]cn1 + [CH]1CC1; 469.4
C-H: [CH2]C(=O)Nc1cnc(C2CC2)cn1 + [H] (hydrogen atom); 409.6
N-H: CC(=O)[N]c1cnc(C2CC2)cn1 + [H] (hydrogen atom); 425.7
C-H: CC(=O)Nc1[c]nc(C2CC2)cn1 + [H] (hydrogen atom); 454.9
C-H: CC(=O)Nc1cnc([C]2CC2)cn1 + [H] (hydrogen atom); 419.9
C-H: CC(=O)Nc1cnc(C2[CH]C2)cn1 + [H] (hydrogen atom); 461.9
C-H: CC(=O)Nc1cnc(C2CC2)[c]n1 + [H] (hydrogen atom); 450.5

Nc1nc2ccc([N+](=O)[O-])cc2[nH]1:

C-N: [NH2] (amino radical) + O=[N+]([O-])c1ccc2n[c][nH]c2c1; 474.3
N-H: [NH]c1nc2ccc([N+](=O)[O-])cc2[nH]1 + [H] (hydrogen atom); 375.9
C-H: Nc1nc2[c]cc([N+](=O)[O-])cc2[nH]1 + [H] (hydrogen atom); 482.3
C-H: Nc1nc2c[c]c([N+](=O)[O-])cc2[nH]1 + [H] (hydrogen atom); 483.6
C-H: Nc1nc2ccc([N+](=O)[O-])[c]c2[nH]1 + [H] (hydrogen atom); 485.8
N-H: NC1=Nc2ccc([N+](=O)[O-])cc2[N]1 + [H] (hydrogen atom); 375.3
C-N: Nc1nc2cc[c]cc2[nH]1 + O=[N+][O-]; 317.7

OC1CN1:

C-O: [OH] (hydroxyl radical) + [CH]1CN1; 435.6
O-H: [O]C1CN1 + [H] (hydrogen atom); 390.2
C-H: O[C]1CN1 + [H] (hydrogen atom); 430.4
C-H: OC1[CH]N1 + [H] (hydrogen atom); 434.5
N-H: OC1C[N]1 + [H] (hydrogen atom); 405.8

CCC1CCC(CN)C1:

C-C: [CH3] (methyl radical) + [CH2]C1CCC(CN)C1; 373.3
C-C: [CH2]C (ethyl radical) + NCC1C[CH]CC1; 356.7
C-C: CCC1C[CH]CC1 + [CH2]N; 329.3
C-N: [CH2]C1CCC(CC)C1 + [NH2] (amino radical); 357.6
C-H: [CH2]CC1CCC(CN)C1 + [H] (hydrogen atom); 425.1
C-H: C[CH]C1CCC(CN)C1 + [H] (hydrogen atom); 413.8
C-H: CC[C]1CCC(CN)C1 + [H] (hydrogen atom); 398.0
C-H: CCC1[CH]CC(CN)C1 + [H] (hydrogen atom); 403.6
C-H: CCC1C[CH]C(CN)C1 + [H] (hydrogen atom); 403.1
C-H: CCC1CC[C](CN)C1 + [H] (hydrogen atom); 398.8
C-H: CCC1CCC([CH]N)C1 + [H] (hydrogen atom); 385.8
N-H: CCC1CCC(C[NH])C1 + [H] (hydrogen atom); 416.3
C-H: CCC1[CH]C(CN)CC1 + [H] (hydrogen atom); 405.0